**Calculated conformers (isolated molecules, atoms numbered as in the SMILES, hydrogens last, ±0.4 kJ/mol)**

CC(=O)[C@]1(NC(=O)c2ccccc2)O[C@@H]1C(=O)CN(C)CB(O)O

{"conformer": "1", "shape": "C1-C2-C4-N5 -17°; C2-C4-N5-C6 -67°; C4-N5-C6-O7 10°; N5-C6-C8-C9 -22°; O14-C15-C16-O17 -151°; hydrogen bond O24-H···O3 2.08 Å", "relative_energy_kj_per_mol": 0.0}
{"conformer": "2", "shape": "C1-C2-C4-N5 -44°; C2-C4-N5-C6 -51°; C4-N5-C6-O7 10°; N5-C6-C8-C9 160°; O14-C15-C16-O17 -116°; hydrogen bond O23-H···O3 1.99 Å", "relative_energy_kj_per_mol": 6.8}
{"conformer": "3", "shape": "C1-C2-C4-N5 177°; C2-C4-N5-C6 106°; C4-N5-C6-O7 19°; N5-C6-C8-C9 33°; O14-C15-C16-O17 18°; hydrogen bond O23-H···N19 2.23 Å", "relative_energy_kj_per_mol": 15.0}
{"conformer": "4", "shape": "C1-C2-C4-N5 -38°; C2-C4-N5-C6 -46°; C4-N5-C6-O7 163°; N5-C6-C8-C9 -38°; O14-C15-C16-O17 -130°; hydrogen bond O23-H···O3 1.88 Å", "relative_energy_kj_per_mol": 17.3}
{"conformer": "5", "shape": "C1-C2-C4-N5 169°; C2-C4-N5-C6 169°; C4-N5-C6-O7 0°; N5-C6-C8-C9 158°; O14-C15-C16-O17 -135°; hydrogen bond N5-H···O3 2.06 Å", "relative_energy_kj_per_mol": 26.5}

N#C[C@H](Cc1ccccc1)Cc1ccncc1

{"conformer": "1", "shape": "C2-C3-C4-C5 174°; C3-C4-C5-C6 121°; C2-C3-C11-C12 68°; C3-C11-C12-C13 -71°", "relative_energy_kj_per_mol": 0.0}
{"conformer": "2", "shape": "C2-C3-C4-C5 172°; C3-C4-C5-C6 108°; C2-C3-C11-C12 -67°; C3-C11-C12-C13 85°", "relative_energy_kj_per_mol": 0.3}
{"conformer": "3", "shape": "C2-C3-C4-C5 -68°; C3-C4-C5-C6 -109°; C2-C3-C11-C12 -172°; C3-C11-C12-C13 -123°", "relative_energy_kj_per_mol": 0.5}
{"conformer": "4", "shape": "C2-C3-C4-C5 67°; C3-C4-C5-C6 -88°; C2-C3-C11-C12 -172°; C3-C11-C12-C13 70°", "relative_energy_kj_per_mol": 1.4}

C=CC/C=C/C(=O)Cc1ccc(C(F)(F)F)cc1

{"conformer": "1", "shape": "C1-C2-C3-C4 12°; C2-C3-C4-C5 -117°; C4-C5-C6-O7 180°; C5-C6-C8-C9 -72°; C6-C8-C9-C10 129°", "relative_energy_kj_per_mol": 0.0}
{"conformer": "2", "shape": "C1-C2-C3-C4 -117°; C2-C3-C4-C5 -120°; C4-C5-C6-O7 -179°; C5-C6-C8-C9 -81°; C6-C8-C9-C10 124°", "relative_energy_kj_per_mol": 2.8}
{"conformer": "3", "shape": "C1-C2-C3-C4 -116°; C2-C3-C4-C5 -118°; C4-C5-C6-O7 177°; C5-C6-C8-C9 80°; C6-C8-C9-C10 -129°", "relative_energy_kj_per_mol": 3.3}
{"conformer": "4", "shape": "C1-C2-C3-C4 -12°; C2-C3-C4-C5 119°; C4-C5-C6-O7 -177°; C5-C6-C8-C9 -80°; C6-C8-C9-C10 -52°", "relative_energy_kj_per_mol": 3.9}
{"conformer": "5", "shape": "C1-C2-C3-C4 117°; C2-C3-C4-C5 118°; C4-C5-C6-O7 0°; C5-C6-C8-C9 -64°; C6-C8-C9-C10 -62°", "relative_energy_kj_per_mol": 4.9}

C=CC/C=C\C(=O)Cc1ccc(C(F)(F)F)cc1

{"conformer": "1", "shape": "C1-C2-C3-C4 -115°; C2-C3-C4-C5 -91°; C4-C5-C6-O7 20°; C5-C6-C8-C9 -71°; C6-C8-C9-C10 -67°", "relative_energy_kj_per_mol": 0.0}
{"conformer": "2", "shape": "C1-C2-C3-C4 114°; C2-C3-C4-C5 91°; C4-C5-C6-O7 -15°; C5-C6-C8-C9 -66°; C6-C8-C9-C10 -63°", "relative_energy_kj_per_mol": 0.1}
{"conformer": "3", "shape": "C1-C2-C3-C4 17°; C2-C3-C4-C5 -106°; C4-C5-C6-O7 -40°; C5-C6-C8-C9 -71°; C6-C8-C9-C10 106°", "relative_energy_kj_per_mol": 0.3}
{"conformer": "4", "shape": "C1-C2-C3-C4 -123°; C2-C3-C4-C5 140°; C4-C5-C6-O7 15°; C5-C6-C8-C9 -68°; C6-C8-C9-C10 -62°", "relative_energy_kj_per_mol": 2.5}
{"conformer": "5", "shape": "C1-C2-C3-C4 -15°; C2-C3-C4-C5 131°; C4-C5-C6-O7 16°; C5-C6-C8-C9 -70°; C6-C8-C9-C10 118°", "relative_energy_kj_per_mol": 2.7}